**Conformers, computed (gas phase, atoms numbered as in the SMILES, hydrogens last, machine-learned potential, ±0.004 eV)**

**CC(=O)/C=C\C=C/NC(C)=O**

conformer: shape | relative energy (eV)
1: C1-C2-C4-C5 -179°; C4-C5-C6-C7 -178°; C6-C7-N8-C9 -180°; C7-N8-C9-C10 -177° | 0.000
2: C1-C2-C4-C5 -180°; C4-C5-C6-C7 -179°; C6-C7-N8-C9 -179°; C7-N8-C9-C10 0° | 0.033
3: C1-C2-C4-C5 -3°; C4-C5-C6-C7 172°; C6-C7-N8-C9 180°; C7-N8-C9-C10 177° | 0.078
4: C1-C2-C4-C5 -56°; C4-C5-C6-C7 -44°; C6-C7-N8-C9 176°; C7-N8-C9-C10 178° | 0.084

**CC(=O)/C=C\C=C\NC(C)=O**

1: C1-C2-C4-C5 178°; C4-C5-C6-C7 -179°; C6-C7-N8-C9 179°; C7-N8-C9-C10 -178° | 0.000
2: C1-C2-C4-C5 179°; C4-C5-C6-C7 180°; C6-C7-N8-C9 180°; C7-N8-C9-C10 0° | 0.071
3: C1-C2-C4-C5 0°; C4-C5-C6-C7 179°; C6-C7-N8-C9 178°; C7-N8-C9-C10 -178° | 0.140
4: C1-C2-C4-C5 178°; C4-C5-C6-C7 -179°; C6-C7-N8-C9 -4°; C7-N8-C9-C10 0° | 0.180

**O=C(Nc1ccccn1)N[C@H]1CCN[C@H]2CC[C@H]21**

1: O1-C2-N3-C4 176°; C2-N3-C4-C5 -179°; O1-C2-N10-C11 -6°; C2-N10-C11-C12 161°; hydrogen bond N10-H···N9 1.93 Å | 0.000
2: O1-C2-N3-C4 1°; C2-N3-C4-C5 -9°; O1-C2-N10-C11 10°; C2-N10-C11-C12 73°; N10 on C11 equatorial; C16 on C15 axial; C17 on C18 axial | 0.113
3: O1-C2-N3-C4 -178°; C2-N3-C4-C5 178°; O1-C2-N10-C11 2°; C2-N10-C11-C12 -56°; N10 on C11 equatorial; C16 on C15 axial; C17 on C18 axial; hydrogen bond N10-H···N9 1.91 Å | 0.134
4: O1-C2-N3-C4 0°; C2-N3-C4-C5 -5°; O1-C2-N10-C11 14°; C2-N10-C11-C12 91°; hydrogen bond N10-H···N14 2.20 Å | 0.175
5: O1-C2-N3-C4 179°; C2-N3-C4-C5 178°; O1-C2-N10-C11 0°; C2-N10-C11-C12 141°; hydrogen bond N10-H···N9 1.89 Å | 0.188

**O=C(Nc1ccccn1)N[C@H]1CCN[C@@H]2CC[C@H]21**

1: O1-C2-N3-C4 179°; C2-N3-C4-C5 -178°; O1-C2-N10-C11 -2°; C2-N10-C11-C12 77°; N10 on C11 axial; C16 on C15 equatorial; C17 on C18 equatorial; hydrogen bond N10-H···N9 1.92 Å | 0.000
2: O1-C2-N3-C4 -6°; C2-N3-C4-C5 8°; O1-C2-N10-C11 179°; C2-N10-C11-C12 167°; N10 on C11 axial; C16 on C15 equatorial; C17 on C18 equatorial | 0.153
3: O1-C2-N3-C4 180°; C2-N3-C4-C5 -179°; O1-C2-N10-C11 0°; C2-N10-C11-C12 76°; hydrogen bond N10-H···N9 1.92 Å | 0.178
4: O1-C2-N3-C4 -1°; C2-N3-C4-C5 9°; O1-C2-N10-C11 -9°; C2-N10-C11-C12 165°; N10 on C11 axial; C16 on C15 equatorial; C17 on C18 equatorial | 0.179
5: O1-C2-N3-C4 -1°; C2-N3-C4-C5 4°; O1-C2-N10-C11 -163°; C2-N10-C11-C12 66°; N10 on C11 axial; C16 on C15 equatorial; C17 on C18 equatorial | 0.189

**O=C(Nc1ccccn1)N[C@H]1CCN[C@@H]2CC[C@@H]21**

1: O1-C2-N3-C4 -2°; C2-N3-C4-C5 -7°; O1-C2-N10-C11 10°; C2-N10-C11-C12 75°; N10 on C11 equatorial; C16 on C15 axial; C17 on C18 axial | 0.000
2: O1-C2-N3-C4 2°; C2-N3-C4-C5 -2°; O1-C2-N10-C11 -11°; C2-N10-C11-C12 139°; N10 on C11 equatorial; C16 on C15 axial; C17 on C18 axial | 0.014
3: O1-C2-N3-C4 179°; C2-N3-C4-C5 -179°; O1-C2-N10-C11 1°; C2-N10-C11-C12 79°; hydrogen bond N10-H···N9 1.93 Å | 0.045
4: O1-C2-N3-C4 -1°; C2-N3-C4-C5 10°; O1-C2-N10-C11 -13°; C2-N10-C11-C12 157°; hydrogen bond N10-H···N14 2.28 Å | 0.065
5: O1-C2-N3-C4 3°; C2-N3-C4-C5 -9°; O1-C2-N10-C11 8°; C2-N10-C11-C12 72°; N10 on C11 axial; C16 on C15 axial; C17 on C18 axial | 0.085

**CC(C)C/N=C/CCc1ccccc1**

1: C1-C2-C4-N5 64°; C2-C4-N5-C6 -117°; N5-C6-C7-C8 -12°; C6-C7-C8-C9 -71°; C7-C8-C9-C10 -72° | 0.000
2: C1-C2-C4-N5 177°; C2-C4-N5-C6 -119°; N5-C6-C7-C8 1°; C6-C7-C8-C9 -179°; C7-C8-C9-C10 -82° | 0.045